## Conformers (computed, gas phase, atoms numbered as in the SMILES, hydrogens last, ±0.4 kJ/mol)

### COC(=O)[C@@H]1C[C@@H]2SC[C@H]2O1

conformer	shape	energy above the lowest (kJ/mol)
1	C1-O2-C3-O4 -2°; O2-C3-C5-C6 -80°	0.0
2	C1-O2-C3-O4 -1°; O2-C3-C5-C6 85°	0.8
3	C1-O2-C3-O4 -179°; O2-C3-C5-C6 -171°	30.1

### COC(=O)[C@@H]1C[C@H]2SC[C@H]2O1

conformer	shape	energy above the lowest (kJ/mol)
1	C1-O2-C3-O4 -1°; O2-C3-C5-C6 -84°	0.0
2	C1-O2-C3-O4 1°; O2-C3-C5-C6 165°	1.8
3	C1-O2-C3-O4 -1°; O2-C3-C5-C6 -90°	2.2
4	C1-O2-C3-O4 -1°; O2-C3-C5-C6 86°	5.2

### COC(=O)[C@@H]1CC[C@@](C#N)(NS(=O)(=O)c2cc(O)ncn2)C1

conformer	shape	energy above the lowest (kJ/mol)
1	C1-O2-C3-O4 0°; O2-C3-C5-C6 -56°; C7-C8-N11-S12 -180°; C8-N11-S12-O13 -42°; N11-S12-C15-C16 -132°	0.0
2	C1-O2-C3-O4 4°; O2-C3-C5-C6 154°; C7-C8-N11-S12 -70°; C8-N11-S12-O13 173°; N11-S12-C15-C16 134°	0.0
3	C1-O2-C3-O4 3°; O2-C3-C5-C6 154°; C7-C8-N11-S12 -68°; C8-N11-S12-O13 41°; N11-S12-C15-C16 131°	0.1
4	C1-O2-C3-O4 1°; O2-C3-C5-C6 -168°; C7-C8-N11-S12 -174°; C8-N11-S12-O13 -38°; N11-S12-C15-C16 -134°	1.3
5	C1-O2-C3-O4 3°; O2-C3-C5-C6 156°; C7-C8-N11-S12 153°; C8-N11-S12-O13 -52°; N11-S12-C15-C16 111°	6.8

### COC(=O)[C@@H]1CC[C@@H](C#N)C[C@@H]1C#Cc1cc(Br)ccn1

conformer	shape	energy above the lowest (kJ/mol)
1	C1-O2-C3-O4 1°; O2-C3-C5-C6 -174°; C3 on C5 equatorial; C9 on C8 equatorial; C13 on C12 axial	0.0
2	C1-O2-C3-O4 6°; O2-C3-C5-C6 -128°; C3 on C5 axial; C9 on C8 axial; C13 on C12 equatorial	2.2
3	C1-O2-C3-O4 6°; O2-C3-C5-C6 -125°; C3 on C5 axial; C9 on C8 axial; C13 on C12 equatorial	2.3
4	C1-O2-C3-O4 0°; O2-C3-C5-C6 -24°; C3 on C5 equatorial; C9 on C8 equatorial; C13 on C12 axial	3.4
5	C1-O2-C3-O4 -7°; O2-C3-C5-C6 80°; C3 on C5 axial; C9 on C8 axial; C13 on C12 equatorial	10.9